Computed geometry (isolated molecules, Å, at the energy minimum)

20
C6H6F3NO4
H -1.95 -0.57 -1.84
F 3.09 1.86 0.86
H 1.72 -0.88 -1.29
H -0.15 -0.17 1.76
H -0.24 -1.78 -0.13
H -3.52 -0.07 2.50
C -0.78 0.04 0.89
H -0.74 1.12 0.72
C 0.98 -0.13 -1.02
C 2.68 0.74 0.31
F 3.67 0.22 -0.41
C -2.20 -0.34 1.21
O 1.59 1.00 -0.42
C 0.04 0.23 -2.20
O 0.17 0.80 -3.24
C -0.29 -0.71 -0.33
O -2.91 -1.02 0.52
N -1.00 -0.38 -1.56
O -2.60 0.19 2.38
F 2.43 -0.14 1.29
SMILES: O=C(O)C[C@H]1NC(=O)[C@H]1OC(F)(F)F

20
C6H6F3NO4
C 0.66 0.23 0.82
F 2.33 0.39 2.97
H -0.19 2.12 -1.45
C -1.33 -0.59 -0.66
H -1.25 -1.67 -0.47
N 0.01 1.53 -0.66
O -1.52 0.36 -2.86
C 2.27 -0.71 2.22
O 1.23 2.71 0.98
H -2.00 -0.18 0.09
H 0.73 -0.39 -1.28
H -3.43 -0.88 -3.03
H -0.01 0.00 1.64
F 1.42 -1.55 2.82
C -1.96 -0.38 -2.01
C 0.74 1.75 0.48
C 0.03 0.07 -0.58
O -3.08 -1.09 -2.16
F 3.46 -1.27 2.18
O 1.89 -0.45 0.95
SMILES: O=C(O)C[C@H]1NC(=O)[C@@H]1OC(F)(F)F

23
C9H9NO4
N 0.48 1.97 -0.85
O -1.31 -1.82 -0.32
C -0.80 -3.08 -0.17
C -0.38 -1.10 -1.02
H 0.81 2.15 3.94
H 1.03 -4.05 -0.80
C 0.69 -1.88 -1.31
H 1.55 -1.57 -1.88
C 0.41 -3.17 -0.76
O 0.45 3.01 1.86
C 0.44 1.13 -1.92
H -1.64 0.42 -1.83
C 0.29 1.86 2.17
H 1.01 2.81 -0.66
C -0.70 0.31 -1.28
H -1.46 1.96 0.02
H -0.96 0.20 1.71
O 1.07 1.05 -2.94
H -1.42 -3.77 0.37
C -0.16 0.76 1.24
H 0.68 0.07 1.12
C -0.58 1.33 -0.10
O 0.51 1.40 3.42
SMILES: O=C(O)C[C@H]1NC(=O)[C@H]1c1ccco1

14
C3H6BNO3
H 0.66 -1.59 -0.17
O -1.75 -1.22 -1.48
H 0.58 -0.45 2.19
N 0.56 -0.00 1.29
H -2.68 -1.06 -1.65
C 1.15 0.50 -0.66
C 0.23 -0.60 -0.03
O 2.28 1.61 1.32
H 1.99 0.13 -1.24
C 1.50 0.88 0.78
O -2.15 0.29 0.28
H 0.64 1.29 -1.21
H -1.69 0.72 1.01
B -1.30 -0.51 -0.42
SMILES: O=C1C[C@H](B(O)O)N1